## Computed tautomers (isolated molecules, 298.15 K, ±1.8 kJ/mol)

tautomer A	tautomer B	ΔH (A to B) (kJ/mol)	ΔG (A to B) (kJ/mol)
CSC1=CSCC1=O	CSc1cscc1O	-9	-8
C=C(O)Oc1cscc1SC	CSc1cscc1OC(C)=O	-106	-108